Computed bond dissociation enthalpies of N#CCN=CCC(N)=O (isolated molecules, 298.15 K, ±0.5 kcal/mol)

bond: radicals formed, bond dissociation enthalpy (kcal/mol)
- N-H: N#CCN=CCC([NH])=O + [H], 113.4
- C-C: [C]#N + [CH2]N=CCC(N)=O, 104.7
- C-N: N#CCN=CC[C]=O + [NH2], 100.3
- C-H: N#CCN=[C]CC(N)=O + [H], 97.5
- C-C: [CH]=NCC#N + [CH2]C(N)=O, 88.7
- C-H: N#CCN=C[CH]C(N)=O + [H], 86.6
- C-H: N#C[CH]N=CCC(N)=O + [H], 83.7
- C-C: [CH2]C=NCC#N + N[C]=O, 76.8
- C-N: [CH2]C#N + [N]=CCC(N)=O, 66.2